Conformers of O=C(CCCCN1CCCC1)[C@H]1CCC[C@H](CCO)C1, calculated (isolated molecules, atoms numbered as in the SMILES, hydrogens last, ±0.004 eV)

conformer,shape,relative energy (eV)
1,O1-C2-C3-C4 -95°; C2-C3-C4-C5 -177°; C3-C4-C5-C6 -178°; C4-C5-C6-N7 -58°; C5-C6-N7-C8 -67°; C2 on C12 equatorial; C17 on C16 axial,0.000
2,O1-C2-C3-C4 -26°; C2-C3-C4-C5 -71°; C3-C4-C5-C6 177°; C4-C5-C6-N7 -178°; C5-C6-N7-C8 173°; hydrogen bond O19-H···O1 2.10 Å,0.023
3,O1-C2-C3-C4 -6°; C2-C3-C4-C5 -176°; C3-C4-C5-C6 -178°; C4-C5-C6-N7 179°; C5-C6-N7-C8 -173°; C2 on C12 equatorial; C17 on C16 axial,0.036
4,O1-C2-C3-C4 -101°; C2-C3-C4-C5 -157°; C3-C4-C5-C6 67°; C4-C5-C6-N7 52°; C5-C6-N7-C8 -177°,0.106
5,O1-C2-C3-C4 -82°; C2-C3-C4-C5 -61°; C3-C4-C5-C6 -177°; C4-C5-C6-N7 173°; C5-C6-N7-C8 -176°; C2 on C12 equatorial; C17 on C16 axial,0.128